# Acidities (computed, isolated molecules, 298.15 K, from a machine-learned potential, ±2 kJ/mol)

## Cc1ccc(C=COP(=O)(O)O)cc1

ion formed                   atom  deprotonation enthalpy (kJ/mol)
Cc1ccc(C=COP(=O)([O-])O)cc1  O     1336.6

## O=CCCCCCF

ion formed     atom  deprotonation enthalpy (kJ/mol)
O=C[CH-]CCCCF  C     1507.2

## C#CCOC(=O)C(O)F

ion formed          atom  deprotonation enthalpy (kJ/mol)
C#CCOC(=O)C([O-])F  O     1432.3
[C-]#CCOC(=O)C(O)F  C     1507.8
C#CCOC(=O)[C-](O)F  C     1563.4

## C=C(C)CC(C=O)c1ccncc1

ion formed                atom  deprotonation enthalpy (kJ/mol)
C=C(C)C[C-](C=O)c1ccncc1  C     1406.7